Relaxed molecules: calculated positions (Å); atoms in the order of the SMILES, hydrogens last

## Fc1ccc(-c2cccc(/C=C/C3CC3)c2)cc1

Bonds of each atom but hydrogen, with their lengths:
F1: C2 1.344
C2: F1 1.344, C3 1.383, C18 1.382
C3: C2 1.383, C4 1.389, H19 1.079
C4: C3 1.389, C5 1.398, H20 1.081
C5: C4 1.398, C6 1.479, C17 1.397
C6: C5 1.479, C7 1.395, C16 1.397
C7: C6 1.395, C8 1.391, H21 1.083
C8: C7 1.391, C9 1.386, H22 1.081
C9: C8 1.386, C10 1.400, H23 1.081
C10: C9 1.400, C11 1.466, C16 1.397
C11: C10 1.466, C12 1.339, H24 1.086
C12: C11 1.339, C13 1.469, H25 1.086
C13: C12 1.469, C14 1.511, C15 1.510, H26 1.081
C14: C13 1.511, C15 1.496, H27 1.078, H28 1.080
C15: C13 1.510, C14 1.496, H29 1.078, H30 1.079
C16: C6 1.397, C10 1.397, H31 1.083
C17: C5 1.397, C18 1.391, H32 1.082
C18: C2 1.382, C17 1.391, H33 1.078

Positions:
F1 1.498 6.005 3.153
C2 1.393 4.747 2.692
C3 1.076 4.546 1.361
C4 0.969 3.242 0.894
C5 1.176 2.150 1.742
C6 1.062 0.765 1.237
C7 1.942 -0.228 1.667
C8 1.817 -1.528 1.189
C9 0.826 -1.853 0.276
C10 -0.064 -0.874 -0.182
C11 -1.127 -1.148 -1.153
C12 -1.282 -2.271 -1.865
C13 -2.358 -2.486 -2.842
C14 -2.938 -3.872 -3.004
C15 -2.067 -3.302 -4.079
C16 0.067 0.424 0.318
C17 1.495 2.399 3.079
C18 1.607 3.697 3.565
H19 0.928 5.395 0.711
H20 0.744 3.071 -0.149
H21 2.735 0.020 2.361
H22 2.504 -2.291 1.528
H23 0.738 -2.873 -0.072
H24 -1.836 -0.340 -1.309
H25 -0.579 -3.091 -1.750
H26 -3.048 -1.662 -2.961
H27 -3.997 -3.948 -3.191
H28 -2.528 -4.651 -2.378
H29 -1.068 -3.695 -4.181
H30 -2.531 -2.992 -5.003
H31 -0.636 1.181 -0.007
H32 1.639 1.567 3.755
H33 1.843 3.896 4.598

## CC/C=C/C=N/c1ccc(OC)cc1

Bonds of each atom but hydrogen, with their lengths:
C1: C2 1.519, H15 1.088, H16 1.089, H17 1.089
C2: C1 1.519, C3 1.496, H18 1.094, H19 1.093
C3: C2 1.496, C4 1.339, H20 1.087
C4: C3 1.339, C5 1.451, H21 1.083
C5: C4 1.451, N6 1.279, H22 1.095
N6: C5 1.279, C7 1.409
C7: N6 1.409, C8 1.400, C14 1.390
C8: C7 1.400, C9 1.384, H23 1.081
C9: C8 1.384, C10 1.394, H24 1.081
C10: C9 1.394, O11 1.361, C13 1.393
O11: C10 1.361, C12 1.412
C12: O11 1.412, H25 1.091, H26 1.092, H27 1.084
C13: C10 1.393, C14 1.392, H28 1.079
C14: C7 1.390, C13 1.392, H29 1.081

Positions:
C1 5.436 -1.063 -0.678
C2 4.793 -1.668 0.558
C3 3.332 -1.387 0.715
C4 2.569 -0.671 -0.121
C5 1.155 -0.464 0.130
N6 0.429 0.224 -0.667
C7 -0.946 0.341 -0.380
C8 -1.717 -0.710 0.131
C9 -3.067 -0.537 0.382
C10 -3.676 0.692 0.131
O11 -5.004 0.766 0.420
C12 -5.648 1.994 0.153
C13 -2.925 1.740 -0.397
C14 -1.572 1.549 -0.663
H15 4.966 -1.431 -1.588
H16 6.494 -1.318 -0.720
H17 5.354 0.023 -0.673
H18 4.933 -2.753 0.557
H19 5.306 -1.313 1.456
H20 2.858 -1.811 1.596
H21 2.969 -0.217 -1.019
H22 0.745 -0.916 1.039
H23 -1.262 -1.676 0.302
H24 -3.673 -1.346 0.764
H25 -5.201 2.808 0.726
H26 -5.610 2.237 -0.911
H27 -6.681 1.864 0.456
H28 -3.377 2.695 -0.617
H29 -0.983 2.351 -1.085